A molecule relaxed and distorted: calculated positions (Å); atoms in the order of the SMILES, hydrogens last

C=C[C@@H](N/C=C\Cl)C(N)=O:

1.194 eV higher:
atom  x (Å)   y (Å)   z (Å)
C1    1.780   0.848   0.935
C2    1.512   0.798   -0.390
C3    0.329   -0.005  -0.844
N4    -0.597  -0.316  0.281
C5    -0.417  -1.536  0.916
C6    -0.685  -1.653  2.236
Cl7   -1.470  -0.443  3.152
C8    -0.381  0.825   -1.956
N9    -1.648  0.859   -1.877
O10   0.283   1.193   -2.880
H11   1.238   0.558   1.766
H12   2.778   1.457   1.094
H13   2.159   1.134   -1.067
H14   0.692   -0.895  -1.305
H15   -0.823  0.472   0.868
H16   0.014   -2.281  0.423
H17   -0.635  -2.646  2.750
H18   -2.136  0.304   -1.216
H19   -2.140  1.193   -2.700

Relaxed:
atom  x (Å)   y (Å)   z (Å)
C1    1.882   0.945   0.900
C2    1.554   0.749   -0.375
C3    0.324   0.006   -0.826
N4    -0.608  -0.327  0.233
C5    -0.389  -1.491  0.950
C6    -0.732  -1.696  2.225
Cl7   -1.438  -0.431  3.170
C8    -0.346  0.776   -1.974
N9    -1.694  0.845   -1.912
O10   0.320   1.265   -2.865
H11   1.283   0.564   1.717
H12   2.774   1.495   1.159
H13   2.169   1.136   -1.176
H14   0.639   -0.935  -1.289
H15   -0.824  0.460   0.833
H16   0.058   -2.307  0.398
H17   -0.604  -2.635  2.731
H18   -2.185  0.320   -1.213
H19   -2.183  1.258   -2.685